## Calculated proton affinities (isolated molecules, 298.15 K, ±0.5 kcal/mol)

### CC(=O)NC1=CC1

ion formed	atom	proton affinity (kcal/mol)
CC(=[OH+])NC1=CC1	O	206.7

### CC(=O)NC1C=C1C(C)(C)C

ion formed	atom	proton affinity (kcal/mol)
CC(=[OH+])NC1C=C1C(C)(C)C	O	220.3

### CC(=O)NC1C=C1[SiH3]

ion formed	atom	proton affinity (kcal/mol)
CC(=[OH+])NC1C=C1[SiH3]	O	218.5

### CC(=O)NC1C=C1c1ccc(C(F)(F)F)cc1

ion formed	atom	proton affinity (kcal/mol)
CC(=[OH+])NC1C=C1c1ccc(C(F)(F)F)cc1	O	215.7

### CC(=O)OC1=CC1

ion formed	atom	proton affinity (kcal/mol)
CC(=[OH+])OC1=CC1	O	190.2

### CC(=O)OC1=CC1P(C)C

ion formed	atom	proton affinity (kcal/mol)
CC(=O)OC1=CC1[PH+](C)C	P	237.9